## Calculated reaction enthalpies from bond strengths (isolated molecules, 298.15 K, bond dissociation enthalpies in kcal/mol, machine-learned potential, ±0.5 kcal/mol)

CCC(Cl)C(=O)OC + F -> CF + CCC(Cl)C(=O)O; broken C-O in CCC(Cl)C(=O)OC 88.2, F-H in F 136.3; formed C-F in CF 110.3, O-H in CCC(Cl)C(=O)O 109.5; ΔH 224.5 - 219.8 = 4.7 kcal/mol

FC(F)C1CN1 + CCl -> CC1NC1C(F)F + Cl; broken C-H in FC(F)C1CN1 105.0, C-Cl in CCl 83.6; formed C-C in CC1NC1C(F)F 96.6, H-Cl in Cl 103.0; ΔH 188.6 - 199.6 = -11.0 kcal/mol

C=COCC(=C)P(C)C + O -> C=C(COC=CO)P(C)C + [H][H]; broken C-H in C=COCC(=C)P(C)C 112.8, O-H in O 118.6; formed C-O in C=C(COC=CO)P(C)C 108.6, H-H in [H][H] 104.1; ΔH 231.4 - 212.7 = 18.7 kcal/mol

CCC=CC(C)(C)C + Br -> CBr + CC=CC(C)(C)C; broken C-C in CCC=CC(C)(C)C 75.3, Br-H in Br 87.2; formed C-Br in CBr 70.2, C-H in CC=CC(C)(C)C 87.5; ΔH 162.5 - 157.7 = 4.8 kcal/mol